Tautomers, computed (gas phase, 298.15 K, machine-learned potential, ±0.016 eV):

tautomer A    tautomer B        ΔH (A to B) (eV)  ΔG (A to B) (eV)
CCc1cc(O)no1  CCc1cc(=O)[nH]o1  0.152             0.152